Calculated electron affinities of radicals (isolated molecules, 298.15 K, machine-learned potential, ±0.6 kcal/mol)

radical: anion; electron affinity (kcal/mol)
- [CH2]C(=O)Oc1cc(S)cc(C2CC2)c1: [CH2-]C(=O)Oc1cc(S)cc(C2CC2)c1; 52.9
- [CH2]C(=O)Oc1cc(S)cc(S)c1: [CH2-]C(=O)Oc1cc(S)cc(S)c1; 56.3
- CC(=O)Oc1cc([S])cc(C2CC2)c1: CC(=O)Oc1cc([S-])cc(C2CC2)c1; 58.8
- [CH2]C(=O)Oc1cc([N+](=O)[O-])cc(C(C)(C)C)c1: [CH2-]C(=O)Oc1cc([N+](=O)[O-])cc(C(C)(C)C)c1; 59.7
- CC(=O)Oc1cc([S])cc(S)c1: CC(=O)Oc1cc([S-])cc(S)c1; 64.2